Isomers of C9H9N3, calculated (isolated molecules, 298.15 K, machine-learned potential, ±2 kJ/mol):

| isomer | enthalpy above the lowest of these (kJ/mol) |
| --- | --- |
| Nc1cc(-c2ccccc2)[nH]n1 | 0.0 |
| CCc1ccc2cnncc2n1 | 61.0 |
| Cc1ccc(-n2ccnn2)cc1 | 74.3 |
| [N-]=[N+]=N/C=C\Cc1ccccc1 | 194.6 |